# Bonds broken and formed (computed, gas phase, 298.15 K, bond dissociation enthalpies in kcal/mol, ±0.5 kcal/mol)

O=C(Nc1ccns1)C1CC(CSc2ccccc2)OCC1Cl + hydrogen peroxide (OO) → O=C(O)C1CC(CSc2ccccc2)OCC1Cl + ONc1ccns1
Broken: C-N in O=C(Nc1ccns1)C1CC(CSc2ccccc2)OCC1Cl 83.0, O-O in hydrogen peroxide (OO) 50.1
Formed: C-O in O=C(O)C1CC(CSc2ccccc2)OCC1Cl 109.0, N-O in ONc1ccns1 46.5
ΔH = 133.1 - 155.5 = -22.4 kcal/mol

CCc1cccc2ccc(S(C)(=O)=O)cc12 + chlorine (ClCl) → hydrogen chloride (Cl) + CCc1c(Cl)ccc2ccc(S(C)(=O)=O)cc12
Broken: H-C in CCc1cccc2ccc(S(C)(=O)=O)cc12 112.8, Cl-Cl in chlorine (ClCl) 57.8
Formed: H-Cl in hydrogen chloride (Cl) 103.0, C-Cl in CCc1c(Cl)ccc2ccc(S(C)(=O)=O)cc12 96.6
ΔH = 170.6 - 199.6 = -29.0 kcal/mol

ONCC1CCCC1 + methane (C) → ethylcyclopentane (CCC1CCCC1) + hydroxylamine (NO)
Broken: C-N in ONCC1CCCC1 69.8, C-H in methane (C) 104.7
Formed: C-C in ethylcyclopentane (CCC1CCCC1) 89.1, N-H in hydroxylamine (NO) 84.8
ΔH = 174.5 - 173.9 = 0.6 kcal/mol

c1cc2sccc2nn1 + chlorine (ClCl) → Clc1cc2nnccc2s1 + hydrogen chloride (Cl)
Broken: C-H in c1cc2sccc2nn1 117.2, Cl-Cl in chlorine (ClCl) 57.8
Formed: C-Cl in Clc1cc2nnccc2s1 97.5, H-Cl in hydrogen chloride (Cl) 103.0
ΔH = 175.0 - 200.5 = -25.5 kcal/mol

CC(C)c1cc(N(C)C)no1 + methane (C) → Cc1cc(C(C)C)on1 + dimethylamine (CNC)
Broken: C-N in CC(C)c1cc(N(C)C)no1 102.4, C-H in methane (C) 104.7
Formed: C-C in Cc1cc(C(C)C)on1 109.5, N-H in dimethylamine (CNC) 93.8
ΔH = 207.1 - 203.3 = 3.8 kcal/mol